# Electron affinities of radicals (calculated, isolated molecules, 298.15 K, machine-learned potential, ±1.9 kJ/mol)

radical: anion | electron affinity (kJ/mol)
C[C](CCCl)C(=O)O: C[C-](CCCl)C(=O)O | 180.4
CC(CCCl)C([O])=O: CC(CCCl)C(=O)[O-] | 353.2